Reaction thermochemistry, computed (gas phase, 298.15 K, from a machine-learned potential, ±3 kJ/mol):

| reaction | reaction enthalpy (kJ/mol) | Gibbs energy of reaction (kJ/mol) |
| --- | --- | --- |
| OCC=Cc1ccccc1 + O[N+](=O)[O-] ⇌ O=[N+]([O-])c1ccccc1C=CCO + O | -113.3 | -105.8 |
| OCC=Cc1ccccc1 ⇌ O=CC=Cc1ccccc1 + [H][H] | 54.8 | 19.4 |
| OCC=Cc1ccccc1 + Cl ⇌ OCC(Cl)Cc1ccccc1 | -65.2 | -17.7 |
| OCC=Cc1ccccc1 + ClCl ⇌ OCC=Cc1ccc(Cl)cc1 + Cl | -122.9 | -121.0 |
| OCC=Cc1ccco1 + C=CC=C ⇌ OCC1CC=CCC1c1ccco1 | -159.8 | -94.0 |
| OCC=Cc1ccco1 + ClCl ⇌ OC(Cl)C=Cc1ccco1 + Cl | -139.4 | -135.9 |
| OCC=Cc1ccco1 + Br ⇌ OCC(Br)Cc1ccco1 | -67.8 | -20.9 |
| OCC=Cc1ccco1 + Br ⇌ OCCC(Br)c1ccco1 | -58.1 | -12.8 |
| OCC=Cc1ccncc1 + C=CC=C ⇌ OCC1CC=CCC1c1ccncc1 | -160.9 | -97.1 |
| OCC=Cc1ccncc1 + O ⇌ OCC(O)Cc1ccncc1 | -46.6 | 2.0 |
| OCC=Cc1ccncc1 + O ⇌ OCCC(O)c1ccncc1 | -41.2 | 9.0 |
| OCC=Cc1ccncc1 + ClCl ⇌ OCC=Cc1ccnc(Cl)c1 + Cl | -128.9 | -126.5 |
| OCCC=CC(F)(F)F + O ⇌ OCCC(O)CC(F)(F)F | -57.9 | -7.4 |
| OCCC=CC(F)(F)F + C ⇌ C=CCCO + CC(F)(F)F | 0.7 | -4.3 |
| OCCC=CC(F)(F)F + Cl ⇌ OCCC(Cl)CC(F)(F)F | -66.7 | -20.2 |
| OCCC=CC(F)(F)F + ClCl ⇌ OC(Cl)CC=CC(F)(F)F + Cl | -139.9 | -137.2 |
| OCCC=CC1CC1 + C=CC=C ⇌ OCCC1CC=CCC1C1CC1 | -153.4 | -92.0 |
| OCCC=CC1CC1 + [H][H] ⇌ CCCC=CCCO | -149.7 | -118.7 |
| OCCC=CC1CC1 + Br ⇌ OCCC(Br)CC1CC1 | -71.0 | -26.7 |
| OCCC=CC1CC1 + C ⇌ CCC=CC1CC1 + CO | 31.4 | 21.1 |
| OCCC=Cc1ccncc1 ⇌ C=CC=Cc1ccncc1 + O | 20.1 | -25.9 |
| OCCC=Cc1ccncc1 ⇌ O=CCC=Cc1ccncc1 + [H][H] | 76.7 | 39.1 |
| OCCC=Cc1ccncc1 + C ⇌ C=CCCO + Cc1ccncc1 | 26.7 | 15.7 |
| OCCC=Cc1ccncc1 + C ⇌ CCC=Cc1ccncc1 + CO | 26.9 | 17.5 |
| OOC=CCc1ccccc1 + C ⇌ CC=COO + Cc1ccccc1 | 10.9 | -0.5 |
| OOC=CCc1ccccc1 + ClCl ⇌ OOC=CCc1ccc(Cl)cc1 + Cl | -123.0 | -120.1 |
| OOC=CCc1ccccc1 + ClCl ⇌ OOC=CCc1cccc(Cl)c1 + Cl | -124.2 | -121.8 |
| OOC=CCc1ccccc1 + C ⇌ C=COO + CCc1ccccc1 | 14.8 | 6.4 |
| SC=CC1CC1 + Cl ⇌ SCC(Cl)C1CC1 | -64.5 | -19.4 |
| SC=CC1CC1 + Br ⇌ SCC(Br)C1CC1 | -73.3 | -27.9 |
| SC=CC1CC1 + C=CC=C ⇌ SC1CC=CCC1C1CC1 | -167.3 | -103.8 |
| SC=CC1CC1 + [H][H] ⇌ CC(C)C=CS | -156.6 | -125.8 |